## Computed torsional profiles (gas phase, the rest relaxed at each angle, atoms numbered as in the SMILES, hydrogens last, machine-learned potential, ±0.1 kcal/mol)

### C=C/C=C/S(C)(=O)=O

{"c1_c2_c3_c4_angle_degrees": 0, "torsional_energy_kcal_per_mol": 3.2}
{"c1_c2_c3_c4_angle_degrees": 30, "torsional_energy_kcal_per_mol": 2.8}
{"c1_c2_c3_c4_angle_degrees": 60, "torsional_energy_kcal_per_mol": 3.8}
{"c1_c2_c3_c4_angle_degrees": 90, "torsional_energy_kcal_per_mol": 6.0}
{"c1_c2_c3_c4_angle_degrees": 120, "torsional_energy_kcal_per_mol": 5.2}
{"c1_c2_c3_c4_angle_degrees": 150, "torsional_energy_kcal_per_mol": 1.6}
{"c1_c2_c3_c4_angle_degrees": 180, "torsional_energy_kcal_per_mol": 0.0}
{"c1_c2_c3_c4_angle_degrees": 210, "torsional_energy_kcal_per_mol": 1.6}
{"c1_c2_c3_c4_angle_degrees": 240, "torsional_energy_kcal_per_mol": 5.2}
{"c1_c2_c3_c4_angle_degrees": 270, "torsional_energy_kcal_per_mol": 6.0}
{"c1_c2_c3_c4_angle_degrees": 300, "torsional_energy_kcal_per_mol": 3.8}
{"c1_c2_c3_c4_angle_degrees": 330, "torsional_energy_kcal_per_mol": 2.8}

### C[Si](C)(C)C1=CCC1

{"c1_si2_c5_c6_angle_degrees": 0, "torsional_energy_kcal_per_mol": 0.0}
{"c1_si2_c5_c6_angle_degrees": 30, "torsional_energy_kcal_per_mol": 0.5}
{"c1_si2_c5_c6_angle_degrees": 60, "torsional_energy_kcal_per_mol": 1.1}
{"c1_si2_c5_c6_angle_degrees": 90, "torsional_energy_kcal_per_mol": 0.5}
{"c1_si2_c5_c6_angle_degrees": 120, "torsional_energy_kcal_per_mol": 0.0}
{"c1_si2_c5_c6_angle_degrees": 150, "torsional_energy_kcal_per_mol": 0.5}
{"c1_si2_c5_c6_angle_degrees": 180, "torsional_energy_kcal_per_mol": 1.1}
{"c1_si2_c5_c6_angle_degrees": 210, "torsional_energy_kcal_per_mol": 0.5}
{"c1_si2_c5_c6_angle_degrees": 240, "torsional_energy_kcal_per_mol": 0.0}
{"c1_si2_c5_c6_angle_degrees": 270, "torsional_energy_kcal_per_mol": 0.5}
{"c1_si2_c5_c6_angle_degrees": 300, "torsional_energy_kcal_per_mol": 1.1}
{"c1_si2_c5_c6_angle_degrees": 330, "torsional_energy_kcal_per_mol": 0.5}